**Electron affinities of radicals, computed (isolated molecules, 298.15 K, machine-learned potential, ±0.02 eV)**

radical: anion, electron affinity (eV)
[NH]CC1CCOC1=O: [NH-]CC1CCOC1=O, 1.265
NC[C]1CCOC1=O: NC[C-]1CCOC1=O, 1.781
COc1cccnc1[NH]: COc1cccnc1[NH-], 2.007
[C]#CCCC(C)F: [C-]#CCCC(C)F, 3.054